Vibrations (computed, isolated molecules, harmonic)

CN(C)[C@H](C=O)/C=C/C(C)(C)C, C10H19NO

Frequencies (harmonic, cm-1): 27, 54, 70, 93, 116, 124, 210, 234, 239, 250, 278, 286, 295, 302, 325, 348, 359, 407, 416, 441, 469, 493, 517, 603, 774, 845, 887, 947, 948, 961, 962, 998, 1008, 1040, 1051, 1067, 1068, 1086, 1122, 1138, 1184, 1215, 1245, 1246, 1282, 1304, 1307, 1313, 1329, 1369, 1397, 1398, 1402, 1428, 1445, 1475, 1486, 1491, 1491, 1494, 1501, 1507, 1510, 1510, 1518, 1526, 1712, 1782, 2927, 2949, 2955, 2961, 3025, 3027, 3032, 3081, 3088, 3102, 3104, 3106, 3109, 3110, 3113, 3118, 3127, 3139, 3161
Zero-point energy: 7.498 eV
Entropy at 298.15 K (vibrations below 60 cm^-1 counted as 60): 501.6 J/(mol K)
Rotational constants (GHz): 1.425, 0.479, 0.400

CN(C)[C@H](C=O)/C=C\C(C)(C)C, C10H19NO

Frequencies (harmonic, cm-1): 47, 62, 74, 96, 124, 161, 212, 224, 237, 254, 266, 280, 298, 306, 324, 375, 383, 393, 405, 444, 455, 523, 568, 654, 747, 758, 886, 913, 949, 951, 962, 995, 1008, 1046, 1056, 1065, 1068, 1080, 1111, 1125, 1185, 1224, 1248, 1252, 1259, 1294, 1304, 1317, 1329, 1396, 1401, 1405, 1424, 1443, 1445, 1475, 1487, 1489, 1491, 1492, 1502, 1507, 1510, 1513, 1518, 1524, 1694, 1779, 2931, 2950, 2954, 3013, 3025, 3030, 3034, 3081, 3087, 3100, 3102, 3104, 3110, 3124, 3124, 3127, 3135, 3138, 3150
Zero-point energy: 7.508 eV
Entropy at 298.15 K (vibrations below 60 cm^-1 counted as 60): 495.9 J/(mol K)
Rotational constants (GHz): 1.354, 0.593, 0.490